Reaction enthalpies from bond strengths, computed (gas phase, 298.15 K, bond dissociation enthalpies in kcal/mol, machine-learned potential, ±0.6 kcal/mol)

COC(=O)C1CCN(Br)C(=O)C1 + hydrogen bromide, Br → bromine, BrBr + COC(=O)C1CCNC(=O)C1
Broken: Br-N in COC(=O)C1CCN(Br)C(=O)C1 53.8, Br-H in hydrogen bromide, Br 87.2
Formed: Br-Br in bromine, BrBr 46.0, N-H in COC(=O)C1CCNC(=O)C1 107.9
ΔH = 141.0 - 153.9 = -12.9 kcal/mol